Reaction energies (computed, gas phase, 298.15 K, ±3 kJ/mol):

| reaction | heat of reaction (kJ/mol) | ΔG (kJ/mol) | log10 K |
| --- | --- | --- | --- |
| Nc1cc(-c2ccccc2)[nH]n1 + ClCl (chlorine) -> Nc1cc(-c2ccc(Cl)cc2)[nH]n1 + Cl (hydrogen chloride) | -122.0 | -120.0 | 21.0 |
| Nc1cc(-c2ccccc2)[nH]n1 + ClCl (chlorine) -> Nc1cc(-c2cccc(Cl)c2)[nH]n1 + Cl (hydrogen chloride) | -122.1 | -119.7 | 21.0 |
| Nc1cc(-c2ccccc2)[nH]n1 + O[N+](=O)[O-] (nitric acid) -> Nc1cc(-c2cccc([N+](=O)[O-])c2)[nH]n1 + O (water) | -125.6 | -119.2 | 20.9 |
| Nc1cc(-c2ccccc2)[nH]n1 + O[N+](=O)[O-] (nitric acid) -> Nc1cc(-c2ccccc2[N+](=O)[O-])[nH]n1 + O (water) | -108.2 | -100.8 | 17.7 |
| Cc1cccnc1C(F)(F)F + ClCl (chlorine) -> FC(F)(F)c1ncccc1CCl + Cl (hydrogen chloride) | -105.0 | -102.0 | 17.9 |
| Cc1cccnc1C(F)(F)F + O[N+](=O)[O-] (nitric acid) -> Cc1c([N+](=O)[O-])ccnc1C(F)(F)F + O (water) | -100.4 | -93.3 | 16.3 |
| Cc1cccnc1C(F)(F)F + C (methane) -> Cc1cccnc1C + FC(F)F (fluoroform) | 5.6 | -2.7 | 0.5 |
| Cc1cccnc1C(F)(F)F + ClCl (chlorine) -> Cc1c(Cl)ccnc1C(F)(F)F + Cl (hydrogen chloride) | -119.4 | -116.4 | 20.4 |
| N#CC(CC(F)F)[N+](=O)[O-] + ClCl (chlorine) -> N#CC(C(Cl)C(F)F)[N+](=O)[O-] + Cl (hydrogen chloride) | -96.6 | -92.8 | 16.3 |
| N#CC(CC(F)F)[N+](=O)[O-] + C (methane) -> CCC(C#N)[N+](=O)[O-] + FCF | 19.7 | 12.1 | -2.1 |
| N#CC(CC(F)F)[N+](=O)[O-] + 3 [H][H] (hydrogen) -> N#CC(N)CC(F)F + 2 O (water) | -474.3 | -460.8 | 80.7 |
| N#CC(CC(F)F)[N+](=O)[O-] + ClCl (chlorine) -> N#CC(Cl)(CC(F)F)[N+](=O)[O-] + Cl (hydrogen chloride) | -82.3 | -78.6 | 13.8 |
| COC(=O)c1cccc(C=CCC(C)C)c1 + ClCl (chlorine) -> COC(=O)c1cccc(C=CCC(C)CCl)c1 + Cl (hydrogen chloride) | -122.2 | -117.7 | 20.6 |
| COC(=O)c1cccc(C=CCC(C)C)c1 + ClCl (chlorine) -> COC(=O)c1cccc(C=CCC(C)C)c1Cl + Cl (hydrogen chloride) | -97.2 | -93.7 | 16.4 |
| COC(=O)c1cccc(C=CCC(C)C)c1 + Br (hydrogen bromide) -> COC(=O)c1cccc(C(Br)CCC(C)C)c1 | -58.2 | -9.4 | 1.6 |
| COC(=O)c1cccc(C=CCC(C)C)c1 + ClCl (chlorine) -> COC(=O)c1ccc(Cl)c(C=CCC(C)C)c1 + Cl (hydrogen chloride) | -121.5 | -118.6 | 20.8 |
| C[Si](C)(C)N1CNCC(OC(F)(F)F)(OC(F)(F)F)C1 + ClCl (chlorine) -> C[Si](C)(C)N1CNCC(OC(F)(F)F)(OC(F)(F)F)C1Cl + Cl (hydrogen chloride) | -140.6 | -136.9 | 24.0 |
| C[Si](C)(C)N1CNCC(OC(F)(F)F)(OC(F)(F)F)C1 + ClCl (chlorine) -> C[Si](C)(C)N1CNC(Cl)C(OC(F)(F)F)(OC(F)(F)F)C1 + Cl (hydrogen chloride) | -110.8 | -108.0 | 18.9 |
| COCS(=O)(=O)NCC#N + O (water) -> COCS(=O)(=O)NCC(N)=O | -96.5 | -50.2 | 8.8 |
| COCS(=O)(=O)NCC#N + ClCl (chlorine) -> COCS(=O)(=O)NC(Cl)C#N + Cl (hydrogen chloride) | -97.2 | -95.2 | 16.7 |
| COCS(=O)(=O)NCC#N + ClCl (chlorine) -> COC(Cl)S(=O)(=O)NCC#N + Cl (hydrogen chloride) | -112.2 | -110.5 | 19.4 |
| COCS(=O)(=O)NCC#N + C (methane) -> C#N (hydrogen cyanide) + CCNS(=O)(=O)COC | 16.1 | 12.3 | -2.2 |